**Calculated tautomeric equilibria (gas phase, 298.15 K, machine-learned potential, ±3 kJ/mol)**

| tautomer A | tautomer B | ΔH (A to B) (kJ/mol) | ΔG (A to B) (kJ/mol) |
| --- | --- | --- | --- |
| CC(=O)NCCCc1ccc(F)cc1 | CC(O)=NCCCc1ccc(F)cc1 | 57 | 57 |
| CC(=O)NCCCc1ccc(F)cc1 | C=C(O)NCCCc1ccc(F)cc1 | 108 | 110 |